# Proton affinities (computed, isolated molecules, 298.15 K, from a machine-learned potential, ±0.02 eV)

## C=NC(=O)Cc1ccc(Cl)cc1

| ion formed | atom | proton affinity (eV) |
| --- | --- | --- |
| C=[NH+]C(=O)Cc1ccc(Cl)cc1 | N | 9.103 |
| C=NC(=[OH+])Cc1ccc(Cl)cc1 | O | 8.781 |

## C#CCN=CCS(C)(=O)=O

| ion formed | atom | proton affinity (eV) |
| --- | --- | --- |
| C#CC[NH+]=CCS(C)(=O)=O | N | 9.417 |

## CC(=C[Si](C)(C)C)P(C)C

| ion formed | atom | proton affinity (eV) |
| --- | --- | --- |
| CC(=C[Si](C)(C)C)[PH+](C)C | P | 10.111 |

## SCC#CCS

| ion formed | atom | proton affinity (eV) |
| --- | --- | --- |
| SCC#CC[SH2+] | S | 8.155 |

## CCCC(C)C#N

| ion formed | atom | proton affinity (eV) |
| --- | --- | --- |
| CCCC(C)C#[NH+] | N | 8.395 |

## COCNS(=O)(=O)CC(C)C

| ion formed | atom | proton affinity (eV) |
| --- | --- | --- |
| C[OH+]CNS(=O)(=O)CC(C)C | O | 8.766 |
| COCNS(=O)(=[OH+])CC(C)C | O | 8.715 |

## CCCOCCN

| ion formed | atom | proton affinity (eV) |
| --- | --- | --- |
| CCCOCC[NH3+] | N | 9.709 |

## CN(C)CC(=O)OCBr

| ion formed | atom | proton affinity (eV) |
| --- | --- | --- |
| C[NH+](C)CC(=O)OCBr | N | 9.785 |